## Computed bonds broken and formed (isolated molecules, 298.15 K, bond dissociation enthalpies in kJ/mol, machine-learned potential, ±3 kJ/mol)

CCNS(=O)(=O)c1cccc(C(=O)OC)c1 + O (water) → CO (methanol) + CNS(=O)(=O)c1cccc(C(=O)OC)c1
Broken: C-C in CCNS(=O)(=O)c1cccc(C(=O)OC)c1 359.0, O-H in O (water) 496.4
Formed: C-O in CO (methanol) 384.1, C-H in CNS(=O)(=O)c1cccc(C(=O)OC)c1 401.1
ΔH = 855.4 - 785.2 = 70.2 kJ/mol